Geometry and vibrations of CN(C)c1nc(N(N)/C=N/O)ns1, C5H10N6OS, computed (isolated molecules, Å, at the energy minimum)

23
CN(C)c1nc(N(N)/C=N/O)ns1
C -2.775 0.255 0.811
N -2.406 -0.239 -0.502
C -3.389 -0.140 -1.559
C -1.101 -0.266 -0.834
N -0.116 -0.126 0.024
C 1.054 -0.267 -0.668
N 2.238 -0.162 0.007
N 3.432 -0.453 -0.697
C 2.325 0.115 1.342
N 3.479 0.238 1.880
O 3.313 0.555 3.248
N 1.065 -0.484 -1.963
S -0.523 -0.528 -2.455
H -2.789 1.347 0.841
H -2.059 -0.105 1.542
H -3.766 -0.121 1.056
H -3.472 0.878 -1.951
H -4.355 -0.449 -1.171
H -3.123 -0.811 -2.375
H 3.235 -0.224 -1.667
H 4.126 0.197 -0.338
H 1.388 0.236 1.865
H 4.218 0.552 3.564

Frequencies (harmonic, cm-1): 41, 75, 86, 99, 124, 142, 153, 169, 204, 214, 245, 284, 292, 312, 330, 371, 375, 402, 455, 524, 596, 620, 725, 727, 774, 862, 918, 953, 967, 998, 1075, 1091, 1129, 1146, 1167, 1180, 1272, 1302, 1329, 1374, 1399, 1449, 1457, 1479, 1485, 1496, 1502, 1511, 1518, 1597, 1621, 1633, 1706, 3012, 3023, 3093, 3112, 3136, 3169, 3213, 3441, 3547, 3854
Zero-point energy: 463.9 kJ/mol
Entropy at 298.15 K (vibrations below 60 cm^-1 counted as 60): 498.8 J/(mol K)
Rotational constants (GHz): 1.310, 0.390, 0.302